## Deprotonation enthalpies, computed (gas phase, 298.15 K, machine-learned potential, ±0.02 eV)

### OC1CC2SCNC2O1

ion formed	atom	deprotonation enthalpy (eV)
[O-]C1CC2SCNC2O1	O	15.433

### OC1CCC(C(F)F)N1

ion formed	atom	deprotonation enthalpy (eV)
[O-]C1CCC(C(F)F)N1	O	15.687
OC1CCC(C(F)F)[N-]1	N	16.081